## Geometry, computed (isolated molecules, Å, at the energy minimum)

19
C7H10O2
C 1.0792 -1.7538 1.2936
H 1.3781 -1.7066 2.3288
H 0.9960 0.2805 -1.5096
C -1.6400 1.1574 -1.0713
H -1.7850 2.3695 0.9480
O -0.4391 1.3552 0.9322
H 3.1754 -1.9917 0.5820
C 1.4448 -0.6068 0.4008
C -0.5461 0.8260 -0.1791
H -0.0557 -1.0399 -1.0678
H 0.1288 -2.2365 1.1171
C 2.1513 -1.9227 0.2499
H 1.9152 -2.5207 -0.6183
O -2.5818 2.6983 0.4623
H -3.4064 2.3281 -1.3376
C 0.4770 -0.1762 -0.6604
C -2.5764 2.0614 -0.6969
H 2.0016 0.1945 0.8635
H -1.7168 0.6840 -2.0372

Structure: O=C(/C=C\O)CC1CC1

16
C4H8BrFOS
C -0.5037 0.5049 -0.1731
H 0.5443 0.2614 3.1378
H 0.2597 -1.4396 -3.1466
C 0.6935 0.2262 2.0610
H 1.1131 -0.7267 1.7526
H -0.8301 -0.0472 -2.9298
C 0.0501 -0.5593 -2.5446
H 0.9175 0.0976 -2.5279
Br -1.9343 -0.7552 1.9834
H 0.3548 1.1128 -0.4668
F 1.5897 1.2325 1.7174
H -1.4126 0.9061 -0.6232
C -0.6083 0.5197 1.3407
S -0.2707 -1.1506 -0.8790
H -0.9804 1.4899 1.6597
O 1.0174 -1.6726 -0.3617

Structure: C[S@@](=O)C[C@@H](Br)CF

16
C4H8BrFOS
F 0.9230 -1.0365 -2.4363
H 0.7777 0.5571 -0.5048
H 1.0520 -2.4450 -1.0044
C 0.2876 -1.8981 -1.5555
H -1.3668 -0.5703 -1.1599
H -0.3191 -2.5912 -2.1336
H 0.8076 2.5947 0.6547
H -0.1211 2.9776 2.1291
C -0.5747 -1.0813 -0.6176
C 0.2281 -0.0854 0.1860
C 0.3756 2.1906 1.5682
H 1.1329 1.7124 2.1881
S -0.8846 0.9876 1.1339
H 0.9160 -0.5802 0.8733
O -1.7655 1.6246 0.1260
Br -1.4686 -2.3566 0.5528

Structure: C[S@@](=O)C[C@H](Br)CF

14
C5H6O3
H 0.5628 0.3643 -1.9236
H -0.7212 1.3170 -1.1834
C -1.0527 -0.7593 -1.1576
O 1.5807 -0.6005 0.2363
C -1.7962 -1.7066 -1.1476
O -0.0643 -0.4825 2.2861
H -2.4486 -2.5439 -1.1551
O 1.2760 1.6846 0.2269
H 1.4205 -1.0816 1.0615
C 0.6490 0.4204 0.1894
H 2.0633 1.5823 0.7694
C -0.1547 0.3891 -1.1047
C -0.2579 0.3321 1.4183
H -1.0567 1.0846 1.4840

Structure: C#CCC(O)(O)C=O

30
C14H12F3N
C 3.1334 -0.9555 0.0165
H -0.9547 2.4326 1.1927
C 3.5892 -3.3642 -0.0078
C -2.4836 0.2381 -0.2437
C 2.6657 -2.2684 -0.0676
C 2.2331 0.0959 -0.0452
F -2.0621 3.0819 -0.9126
C -0.0678 1.0626 -0.2070
H -3.2943 -0.4108 1.5626
C -0.4156 1.4860 1.2296
C 0.8621 -0.1302 -0.1924
H -3.3615 -0.0536 -0.8047
H 2.5993 1.1128 0.0133
C 1.3008 -2.5122 -0.2140
C 0.4104 -1.4481 -0.2751
C -2.4444 0.0520 1.0767
C -1.2776 0.4458 1.9292
C -1.3419 0.8163 -1.0360
H 0.4845 1.8804 -0.6729
H -1.6350 0.8373 2.8820
H 0.9433 -3.5295 -0.2785
H -0.6459 -1.6534 -0.3808
N 4.3363 -4.2478 0.0409
F -2.8761 1.8621 -2.4907
C -1.7811 2.0790 -1.7524
H 4.1922 -0.7697 0.1225
F -0.8295 2.5225 -2.5855
H 0.5080 1.6528 1.7847
H -0.6858 -0.4435 2.1687
H -1.1013 0.1288 -1.8525

Structure: N#Cc1ccc([C@@H]2CCC=C[C@H]2C(F)(F)F)cc1

23
C9H11NO2
H 1.3905 0.3925 0.2056
N -1.7895 0.0142 -1.9717
H -1.7622 -1.1086 1.7539
C -0.5204 0.4353 2.5576
H 0.0653 -2.7005 1.1917
C -1.7736 -0.3668 -0.6916
O 1.6227 1.6005 -3.5646
H -0.6837 0.8327 -3.5041
C 0.4957 0.6779 -1.7094
C -0.6648 0.5283 -2.4675
C 0.2366 -1.8599 1.8626
H 0.4839 0.8432 2.4356
C -0.7511 -0.7264 1.5931
C 0.4881 0.2748 -0.3795
H 1.2626 -1.5187 1.7205
O 2.7650 1.3963 -1.6492
H 0.1404 -2.2125 2.8892
C 1.7420 1.2505 -2.2691
H -0.6211 0.0993 3.5892
H -2.7009 -0.7826 -0.3138
H 2.4813 1.9572 -3.8233
H -1.2340 1.2398 2.3853
C -0.6727 -0.2661 0.1594

Structure: CC(C)c1cncc(C(=O)O)c1